# Computed effects of one substituent (isolated molecules, 298.15 K, ±0.5 kcal/mol)

## Bond dissociation enthalpy

{"substituent": "bromo", "molecule": "NC(=O)C(N)CBr", "product": "N[C](CBr)C(N)=O + [H]", "bond_dissociation_enthalpy_kcal_per_mol": 80.6}
{"substituent": "dimethylamino", "molecule": "CN(C)CC(N)C(N)=O", "product": "CN(C)C[C](N)C(N)=O + [H]", "bond_dissociation_enthalpy_kcal_per_mol": 80.9}
{"substituent": "H", "molecule": "CC(N)C(N)=O", "product": "C[C](N)C(N)=O + [H]", "bond_dissociation_enthalpy_kcal_per_mol": 82.3}
{"substituent": "methyl", "molecule": "CCC(N)C(N)=O", "product": "CC[C](N)C(N)=O + [H]", "bond_dissociation_enthalpy_kcal_per_mol": 82.3}
{"substituent": "aminomethyl", "molecule": "NCCC(N)C(N)=O", "product": "NCC[C](N)C(N)=O + [H]", "bond_dissociation_enthalpy_kcal_per_mol": 82.8}
{"substituent": "cyanomethyl", "molecule": "N#CCCC(N)C(N)=O", "product": "N#CCC[C](N)C(N)=O + [H]", "bond_dissociation_enthalpy_kcal_per_mol": 84.5}
{"substituent": "4-cyanophenyl", "molecule": "N#Cc1ccc(CC(N)C(N)=O)cc1", "product": "N#Cc1ccc(C[C](N)C(N)=O)cc1 + [H]", "bond_dissociation_enthalpy_kcal_per_mol": 84.8}

{"substituent": "carbamoyl", "molecule": "CCc1cc2ccc(C(N)=O)cc2o1", "product": "CCc1cc2c[c]c(C(N)=O)cc2o1 + [H]", "bond_dissociation_enthalpy_kcal_per_mol": 111.2}
{"substituent": "dimethylamino", "molecule": "CCc1cc2ccc(N(C)C)cc2o1", "product": "CCc1cc2c[c]c(N(C)C)cc2o1 + [H]", "bond_dissociation_enthalpy_kcal_per_mol": 111.5}
{"substituent": "tert-butyl", "molecule": "CCc1cc2ccc(C(C)(C)C)cc2o1", "product": "CCc1cc2c[c]c(C(C)(C)C)cc2o1 + [H]", "bond_dissociation_enthalpy_kcal_per_mol": 111.8}
{"substituent": "acetyl", "molecule": "CCc1cc2ccc(C(C)=O)cc2o1", "product": "CCc1cc2c[c]c(C(C)=O)cc2o1 + [H]", "bond_dissociation_enthalpy_kcal_per_mol": 112.3}
{"substituent": "isopropyl", "molecule": "CCc1cc2ccc(C(C)C)cc2o1", "product": "CCc1cc2c[c]c(C(C)C)cc2o1 + [H]", "bond_dissociation_enthalpy_kcal_per_mol": 112.4}
{"substituent": "cyclopropyl", "molecule": "CCc1cc2ccc(C3CC3)cc2o1", "product": "CCc1cc2c[c]c(C3CC3)cc2o1 + [H]", "bond_dissociation_enthalpy_kcal_per_mol": 112.5}
{"substituent": "vinyl", "molecule": "C=Cc1ccc2cc(CC)oc2c1", "product": "C=Cc1[c]cc2cc(CC)oc2c1 + [H]", "bond_dissociation_enthalpy_kcal_per_mol": 112.6}
{"substituent": "phenyl", "molecule": "CCc1cc2ccc(-c3ccccc3)cc2o1", "product": "CCc1cc2c[c]c(-c3ccccc3)cc2o1 + [H]", "bond_dissociation_enthalpy_kcal_per_mol": 112.9}
{"substituent": "aminomethyl", "molecule": "CCc1cc2ccc(CN)cc2o1", "product": "CCc1cc2c[c]c(CN)cc2o1 + [H]", "bond_dissociation_enthalpy_kcal_per_mol": 112.9}
{"substituent": "methyl", "molecule": "CCc1cc2ccc(C)cc2o1", "product": "CCc1cc2c[c]c(C)cc2o1 + [H]", "bond_dissociation_enthalpy_kcal_per_mol": 113.0}
{"substituent": "methylthio", "molecule": "CCc1cc2ccc(SC)cc2o1", "product": "CCc1cc2c[c]c(SC)cc2o1 + [H]", "bond_dissociation_enthalpy_kcal_per_mol": 113.0}
{"substituent": "ethyl", "molecule": "CCc1ccc2cc(CC)oc2c1", "product": "CCc1[c]cc2cc(CC)oc2c1 + [H]", "bond_dissociation_enthalpy_kcal_per_mol": 113.0}
{"substituent": "H", "molecule": "CCc1cc2ccccc2o1", "product": "CCc1cc2c[c]ccc2o1 + [H]", "bond_dissociation_enthalpy_kcal_per_mol": 113.1}
{"substituent": "mercapto", "molecule": "CCc1cc2ccc(S)cc2o1", "product": "CCc1cc2c[c]c(S)cc2o1 + [H]", "bond_dissociation_enthalpy_kcal_per_mol": 113.2}
{"substituent": "benzyl", "molecule": "CCc1cc2ccc(Cc3ccccc3)cc2o1", "product": "CCc1cc2c[c]c(Cc3ccccc3)cc2o1 + [H]", "bond_dissociation_enthalpy_kcal_per_mol": 113.3}
{"substituent": "acetamido", "molecule": "CCc1cc2ccc(NC(C)=O)cc2o1", "product": "CCc1cc2c[c]c(NC(C)=O)cc2o1 + [H]", "bond_dissociation_enthalpy_kcal_per_mol": 113.4}
{"substituent": "methoxy", "molecule": "CCc1cc2ccc(OC)cc2o1", "product": "CCc1cc2c[c]c(OC)cc2o1 + [H]", "bond_dissociation_enthalpy_kcal_per_mol": 113.6}
{"substituent": "amino", "molecule": "CCc1cc2ccc(N)cc2o1", "product": "CCc1cc2c[c]c(N)cc2o1 + [H]", "bond_dissociation_enthalpy_kcal_per_mol": 113.7}
{"substituent": "hydroxy", "molecule": "CCc1cc2ccc(O)cc2o1", "product": "CCc1cc2c[c]c(O)cc2o1 + [H]", "bond_dissociation_enthalpy_kcal_per_mol": 113.7}
{"substituent": "hydroxymethyl", "molecule": "CCc1cc2ccc(CO)cc2o1", "product": "CCc1cc2c[c]c(CO)cc2o1 + [H]", "bond_dissociation_enthalpy_kcal_per_mol": 113.8}
{"substituent": "formyl", "molecule": "CCc1cc2ccc(C=O)cc2o1", "product": "CCc1cc2c[c]c(C=O)cc2o1 + [H]", "bond_dissociation_enthalpy_kcal_per_mol": 113.8}
{"substituent": "methoxycarbonyl", "molecule": "CCc1cc2ccc(C(=O)OC)cc2o1", "product": "CCc1cc2c[c]c(C(=O)OC)cc2o1 + [H]", "bond_dissociation_enthalpy_kcal_per_mol": 114.1}
{"substituent": "carboxy", "molecule": "CCc1cc2ccc(C(=O)O)cc2o1", "product": "CCc1cc2c[c]c(C(=O)O)cc2o1 + [H]", "bond_dissociation_enthalpy_kcal_per_mol": 114.3}
{"substituent": "acetoxy", "molecule": "CCc1cc2ccc(OC(C)=O)cc2o1", "product": "CCc1cc2c[c]c(OC(C)=O)cc2o1 + [H]", "bond_dissociation_enthalpy_kcal_per_mol": 114.4}
{"substituent": "ethynyl", "molecule": "C#Cc1ccc2cc(CC)oc2c1", "product": "C#Cc1[c]cc2cc(CC)oc2c1 + [H]", "bond_dissociation_enthalpy_kcal_per_mol": 114.4}
{"substituent": "bromo", "molecule": "CCc1cc2ccc(Br)cc2o1", "product": "CCc1cc2c[c]c(Br)cc2o1 + [H]", "bond_dissociation_enthalpy_kcal_per_mol": 114.4}
{"substituent": "trifluoromethyl", "molecule": "CCc1cc2ccc(C(F)(F)F)cc2o1", "product": "CCc1cc2c[c]c(C(F)(F)F)cc2o1 + [H]", "bond_dissociation_enthalpy_kcal_per_mol": 114.5}
{"substituent": "chloro", "molecule": "CCc1cc2ccc(Cl)cc2o1", "product": "CCc1cc2c[c]c(Cl)cc2o1 + [H]", "bond_dissociation_enthalpy_kcal_per_mol": 114.8}
{"substituent": "methylsulfonyl", "molecule": "CCc1cc2ccc(S(C)(=O)=O)cc2o1", "product": "CCc1cc2c[c]c(S(C)(=O)=O)cc2o1 + [H]", "bond_dissociation_enthalpy_kcal_per_mol": 114.8}
{"substituent": "cyano", "molecule": "CCc1cc2ccc(C#N)cc2o1", "product": "CCc1cc2c[c]c(C#N)cc2o1 + [H]", "bond_dissociation_enthalpy_kcal_per_mol": 114.9}
{"substituent": "fluoro", "molecule": "CCc1cc2ccc(F)cc2o1", "product": "CCc1cc2c[c]c(F)cc2o1 + [H]", "bond_dissociation_enthalpy_kcal_per_mol": 115.6}
{"substituent": "nitro", "molecule": "CCc1cc2ccc([N+](=O)[O-])cc2o1", "product": "CCc1cc2c[c]c([N+](=O)[O-])cc2o1 + [H]", "bond_dissociation_enthalpy_kcal_per_mol": 115.8}

## Proton affinity

{"substituent": "carboxy", "molecule": "CS(=O)(=O)CSSCC(=O)O", "product": "CS(=O)(=O)CS[SH+]CC(=O)O", "proton_affinity_kcal_per_mol": 190.3}
{"substituent": "hydroxymethyl", "molecule": "CS(=O)(=O)CSSCCO", "product": "CS(=O)(=O)CS[SH+]CCO", "proton_affinity_kcal_per_mol": 190.7}
{"substituent": "H", "molecule": "CSSCS(C)(=O)=O", "product": "C[SH+]SCS(C)(=O)=O", "proton_affinity_kcal_per_mol": 193.0}
{"substituent": "ethyl", "molecule": "CCCSSCS(C)(=O)=O", "product": "CCC[SH+]SCS(C)(=O)=O", "proton_affinity_kcal_per_mol": 194.8}
{"substituent": "dihydroxyboryl", "molecule": "CS(=O)(=O)CSSCB(O)O", "product": "CS(=O)(=O)CS[SH+]CB(O)O", "proton_affinity_kcal_per_mol": 195.1}
{"substituent": "propynyl", "molecule": "CC#CCSSCS(C)(=O)=O", "product": "CC#CC[SH+]SCS(C)(=O)=O", "proton_affinity_kcal_per_mol": 195.4}
{"substituent": "dimethylphosphino", "molecule": "CP(C)CSSCS(C)(=O)=O", "product": "CP(C)C[SH+]SCS(C)(=O)=O", "proton_affinity_kcal_per_mol": 196.4}